# Computed deprotonation enthalpies (gas phase, 298.15 K, machine-learned potential, ±0.5 kcal/mol)

## CP(=O)(O)O

ion formed: atom, deprotonation enthalpy (kcal/mol)
CP(=O)([O-])O: O, 333.7

## NNc1ncns1

N[N-]c1ncns1: N, 342.4
[NH-]Nc1ncns1: N, 363.8

## CC(C)c1cccnc1OP(=O)(O)O

CC(C)c1cccnc1OP(=O)([O-])O: O, 326.1

## NCc1cc(C(N)=O)no1

[NH-]C(=O)c1cc(CN)on1: N, 354.0
[NH-]Cc1cc(C(N)=O)no1: N, 381.8

## COC(=O)CN(C)C(=O)CS

COC(=O)CN(C)C(=O)C[S-]: S, 342.0
COC(=O)[CH-]N(C)C(=O)CS: C, 350.2
COC(=O)CN(C)C(=O)[CH-]S: C, 360.7

## C=CC(O)C(=O)OCC(C)(C)C

C=C[C-](O)C(=O)OCC(C)(C)C: C, 352.6
C=CC([O-])C(=O)OCC(C)(C)C: O, 365.6